# Conformers, computed (gas phase, atoms numbered as in the SMILES, hydrogens last, ±0.4 kJ/mol)

## COc1c(Cl)nnnc1/C=N\OB(O)O

conformer: shape, ΔE (kJ/mol)
1: C1-O2-C3-C4 -58°; N8-C9-C10-N11 127°; C10-N11-O12-B13 -180°; N11-O12-B13-O14 2°; O12-B13-O14-H20 0°; hydrogen bond O14-H···N11 2.17 Å, 0.00
2: C1-O2-C3-C4 -154°; N8-C9-C10-N11 -127°; C10-N11-O12-B13 174°; N11-O12-B13-O14 0°; O12-B13-O14-H20 -1°; hydrogen bond O14-H···N11 2.17 Å, 0.53
3: C1-O2-C3-C4 -152°; N8-C9-C10-N11 -128°; C10-N11-O12-B13 177°; N11-O12-B13-O14 0°; O12-B13-O14-H20 -1°; hydrogen bond O14-H···N11 2.19 Å, 3.28
4: C1-O2-C3-C4 -71°; N8-C9-C10-N11 -126°; C10-N11-O12-B13 -178°; N11-O12-B13-O14 180°; O12-B13-O14-H20 179°; hydrogen bond O15-H···N11 2.17 Å, 10.27

## COc1c(F)cc(NO)c([C@](C)(Cl)C#N)c1Cl

1: C1-O2-C3-C4 85°; C6-C7-N8-O9 7°; C7-N8-O9-H23 -122°; C7-C10-C11-C12 -172°, 0.00
2: C1-O2-C3-C4 -80°; C6-C7-N8-O9 -58°; C7-N8-O9-H23 -110°; C7-C10-C11-C12 -160°; hydrogen bond O9-H···N15 2.18 Å, 0.68
3: C1-O2-C3-C4 -46°; C6-C7-N8-O9 -57°; C7-N8-O9-H23 -109°; C7-C10-C11-C12 -161°; hydrogen bond O9-H···N15 2.20 Å, 2.87
4: C1-O2-C3-C4 -47°; C6-C7-N8-O9 -104°; C7-N8-O9-H23 -129°; C7-C10-C11-C12 -114°; hydrogen bond O9-H···N15 2.23 Å, 4.73
5: C1-O2-C3-C4 48°; C6-C7-N8-O9 74°; C7-N8-O9-H23 116°; C7-C10-C11-C12 -101°; hydrogen bond O9-H···N15 2.10 Å, 5.16